**Heats of reaction, calculated (gas phase, 298.15 K, ±0.5 kcal/mol)**

reaction                                                                            type                                               heat of reaction (kcal/mol)
CC([SiH3])(Cl)N=O + Cl (hydrogen chloride) ⇌ CC([SiH3])N=O + ClCl (chlorine)        reverse of the chlorination of a saturated carbon  27.3
CC (ethane) + O=NC[SiH3] ⇌ CC([SiH3])N=O + C (methane)                              reverse of the exchange of groups with methane     -4.2
O=NC([SiH3])CCl + Cl (hydrogen chloride) ⇌ CC([SiH3])N=O + ClCl (chlorine)          reverse of the chlorination of a saturated carbon  26.2
CC(Cl)C(C)N=O + Cl (hydrogen chloride) ⇌ CCC(C)N=O + ClCl (chlorine)                reverse of the chlorination of a saturated carbon  29.7
CC (ethane) + CC(C)N=O ⇌ CCC(C)N=O + C (methane)                                    reverse of the exchange of groups with methane     -2.7
CCC(C)(Cl)N=O + Cl (hydrogen chloride) ⇌ CCC(C)N=O + ClCl (chlorine)                reverse of the chlorination of a saturated carbon  30.0
CCC(C)N=O + COC(C)=O (methyl acetate) ⇌ CCC(COC(C)=O)N=O + C (methane)              reverse of the exchange of groups with methane     -3.7
CCCN=O + CCOC(C)=O (ethyl acetate) ⇌ CCC(COC(C)=O)N=O + C (methane)                 reverse of the exchange of groups with methane     -4.0
CC(=O)O (acetic acid) + CCC(CO)N=O ⇌ CCC(COC(C)=O)N=O + O (water)                   reverse of the hydrolysis of the C(=O)-O bond      -3.8
CCC(N=O)C(Cl)OC(C)=O + Cl (hydrogen chloride) ⇌ CCC(COC(C)=O)N=O + ClCl (chlorine)  reverse of the chlorination of a saturated carbon  27.9
CC(=O)OCC(N=O)C(C)Cl + Cl (hydrogen chloride) ⇌ CCC(COC(C)=O)N=O + ClCl (chlorine)  reverse of the chlorination of a saturated carbon  28.9